# Enthalpies of isomers, calculated (isolated molecules, 298.15 K)

## C11H10ClNOS (±3 kJ/mol)

isomer	relative enthalpy (kJ/mol)
C[S@](=O)c1ccc(-c2ccc(Cl)cc2)[nH]1	20
CCOc1cc2sncc2cc1/C=C/Cl	16
N#CCCC(=S)OCc1ccc(Cl)cc1	3
N#Cc1ccc(CC(=S)OCCCl)cc1	0
N#CCCOC(=S)Cc1ccc(Cl)cc1	2

## C16H22N2O3S (±1.3 kJ/mol)

isomer	relative enthalpy (kJ/mol)
CS(=O)(=O)[C@]12CCC[C@H](C(=O)Nc3ccccc3)[C@H]1CCN2	0
CS(=O)(=O)[C@]12CCC[C@@H](C(=O)Nc3ccccc3)[C@H]1CCN2	4
CS(=O)(=O)[C@]12CCC[C@@H](C(=O)Nc3ccccc3)[C@@H]1CCN2	21
CS(=O)(=O)[C@]12CCC[C@H](C(=O)Nc3ccccc3)[C@@H]1CCN2	35